**Computed bonds broken and formed (isolated molecules, 298.15 K, bond dissociation enthalpies in kJ/mol, ±2 kJ/mol)**

CC(C)(C)C(=CC1CCC1)C1CC1 + O -> OC1CCC1 + C=C(C1CC1)C(C)(C)C
Broken: C-C in CC(C)(C)C(=CC1CCC1)C1CC1 412, O-H in O 496
Formed: C-O in OC1CCC1 409, C-H in C=C(C1CC1)C(C)(C)C 463
ΔH = 908 - 872 = 36 kJ/mol